Geometry and vibrations, calculated (isolated molecules, Å, at the energy minimum):

**COC(=O)c1cc(Br)cc(Cl)c1O[C@H](c1nnc[nH]1)C(C)(C)C, C15H17BrClN3O3**

40
C15H17BrClN3O3
H -4.0041 -3.5932 0.8504
O -1.9466 -0.9712 -0.6633
C 0.2401 1.1802 2.5139
C -0.9188 2.6191 -1.8978
C 1.1251 -1.2722 -2.0800
C 0.6413 1.5419 -0.8884
H 0.5959 -0.5972 -2.7527
C 2.1270 -0.5203 -1.2086
Cl 1.9136 1.5386 2.7121
H -0.2751 2.4468 4.1570
H 2.5443 1.0124 -2.7009
O -2.8425 -1.9709 1.1216
C -0.6461 1.7511 3.4199
C -2.1025 -1.0327 0.5367
H 3.8130 0.8243 -1.4940
N 0.0499 3.4710 -1.6807
C 2.9328 -1.5165 -0.3750
C -1.5586 -0.0710 1.5382
H -4.1271 -2.3826 -0.4591
O 0.6111 -0.3330 0.6396
C -3.4573 -2.9043 0.2187
Br -3.1782 2.1539 4.6279
N -0.5954 1.3865 -1.4296
C 3.0789 0.2839 -2.0926
C 1.4412 0.4619 -0.2451
H -1.8528 2.8475 -2.3791
C -1.9828 1.3891 3.3899
H 1.6577 -1.9989 -2.6942
H 3.5059 -2.1675 -1.0355
N 1.0482 2.7810 -1.0225
H 3.6139 -0.3939 -2.7580
C -2.4415 0.4539 2.4783
H 3.6336 -0.9982 0.2813
H 0.3921 -1.8042 -1.4762
H -1.1651 0.5473 -1.3695
H -3.4747 0.1423 2.4810
H 2.2826 -2.1356 0.2399
H 2.2207 0.9611 0.3263
H -2.6957 -3.4242 -0.3548
C -0.2043 0.2937 1.5244

Frequencies (harmonic, cm-1): 22, 24, 42, 45, 78, 91, 102, 109, 111, 131, 158, 167, 169, 176, 185, 206, 215, 254, 264, 271, 279, 292, 305, 317, 323, 344, 362, 394, 401, 424, 439, 486, 513, 538, 579, 623, 668, 702, 728, 749, 760, 795, 804, 815, 820, 848, 872, 886, 895, 912, 951, 956, 961, 967, 974, 1001, 1016, 1035, 1042, 1055, 1076, 1122, 1150, 1168, 1184, 1220, 1233, 1238, 1243, 1263, 1270, 1280, 1299, 1331, 1338, 1369, 1402, 1404, 1408, 1422, 1434, 1453, 1477, 1486, 1488, 1491, 1495, 1498, 1506, 1511, 1511, 1527, 1532, 1583, 1605, 1621, 1758, 3031, 3034, 3039, 3071, 3104, 3108, 3110, 3115, 3120, 3126, 3131, 3157, 3190, 3219, 3220, 3275, 3454
Zero-point energy: 811 kJ/mol
Entropy at 298.15 K (vibrations below 60 cm^-1 counted as 60): 667.2 J/(mol K)
Rotational constants (GHz): 0.279, 0.132, 0.115

**COC(=O)c1cc(C#C/C=C/c2ccc3[nH]ccc3c2)cnn1, C18H13N3O2**

36
C18H13N3O2
C -0.4207 -0.4825 1.3338
C 2.8717 -1.8059 1.8052
O 5.3505 -2.3917 0.6461
H -5.9893 1.9107 -0.9402
O 6.1546 -3.1073 2.6157
C -3.9424 1.3374 -0.6636
H 7.7813 -2.3964 1.5387
N -5.5092 3.2624 -3.4070
N 3.7920 -2.8231 3.7851
C 1.6703 -1.6130 2.4656
H -0.5511 0.7557 -0.9690
C 5.2043 -2.6351 1.8198
H -2.6460 3.5926 -4.9685
H -4.1517 0.8272 0.2656
C -2.6171 1.3606 -1.1644
C -4.9831 1.9421 -1.3346
H 8.0766 -3.6880 2.7383
H -6.4952 3.3962 -3.2926
C -1.5600 0.1133 0.7388
H -1.3370 2.0224 -2.7511
H 0.7192 -1.9504 4.3796
N 2.6361 -2.6444 4.4243
C -3.3844 2.6328 -3.0681
H 7.3014 -4.0619 1.1724
H -2.4834 0.0587 1.3001
C 3.8978 -2.4162 2.5222
H -5.2267 4.2872 -5.2585
C -4.7607 3.7293 -4.4656
C -1.5091 0.7233 -0.4623
C 0.5431 -1.0016 1.8561
C -2.3486 2.0064 -2.3661
C -4.6906 2.5893 -2.5385
C 7.4116 -3.3255 1.9639
C -3.4554 3.3661 -4.2974
C 1.6219 -2.0647 3.7957
H 3.0292 -1.5061 0.7805

Frequencies (harmonic, cm-1): 11, 18, 22, 34, 53, 77, 96, 121, 145, 158, 169, 176, 207, 221, 242, 267, 326, 350, 354, 389, 406, 424, 430, 439, 459, 473, 492, 544, 563, 585, 604, 633, 652, 702, 732, 744, 772, 774, 796, 801, 806, 828, 843, 872, 888, 903, 912, 938, 951, 955, 963, 981, 1004, 1035, 1070, 1090, 1102, 1108, 1152, 1155, 1180, 1185, 1217, 1224, 1247, 1271, 1289, 1305, 1320, 1329, 1347, 1370, 1385, 1398, 1458, 1460, 1488, 1493, 1498, 1506, 1511, 1557, 1558, 1624, 1628, 1664, 1665, 1775, 2262, 3067, 3150, 3158, 3177, 3178, 3186, 3187, 3199, 3203, 3225, 3254, 3272, 3692
Zero-point energy: 713 kJ/mol
Entropy at 298.15 K (vibrations below 60 cm^-1 counted as 60): 615.1 J/(mol K)
Rotational constants (GHz): 0.777, 0.062, 0.058

**COC(=O)c1cc(C(=O)[C@]2(O)C[C@H](C)CN2)cc2nn[nH]c12, C14H16N4O4**

38
C14H16N4O4
H 2.2641 -0.5141 -1.4178
H 1.6807 -1.4271 0.6522
C -0.2770 -0.5108 0.6442
C 0.3179 -1.1721 -4.0437
C 0.9697 -0.8103 1.1790
C -0.9345 0.7644 2.6263
N 2.1956 0.1947 4.3317
O 0.9634 -2.6448 -1.0645
H -4.8156 2.7223 2.9768
H 0.7084 -3.3869 -1.6207
H 2.3265 -1.7084 -3.5574
H 3.3550 0.5462 -3.8765
O -3.0215 1.8197 2.8342
C -3.9302 2.6287 3.5936
C 2.3835 0.3057 -4.3064
H 1.7735 1.2100 -4.2879
C 0.3296 0.4553 3.1535
H -4.1649 2.1445 4.5372
O -1.5603 2.0097 4.5309
C 0.3461 -1.5180 -1.6921
H -1.2730 -1.8258 -2.8684
O -1.8569 -0.8348 -1.0724
H -0.2439 -0.2547 -4.2566
C -1.8538 1.5883 3.4318
H 0.6053 1.2883 5.0806
N 2.3907 -0.4431 3.2286
C -0.7020 -0.9572 -0.7140
N 0.9561 0.7461 4.3096
C -1.2143 0.2642 1.3708
C 1.7059 -0.8092 -3.5339
H 0.3427 -1.7764 -4.9493
H -2.1721 0.4645 0.9136
C 1.4001 -0.4739 -2.0763
H -3.4897 3.6025 3.7890
H 0.9651 0.5291 -2.0190
C 1.2583 -0.3139 2.4519
H 2.5394 0.0254 -5.3478
N -0.2683 -1.9280 -2.9308

Frequencies (harmonic, cm-1): 20, 40, 60, 66, 86, 92, 111, 128, 156, 161, 187, 192, 216, 230, 248, 252, 279, 285, 323, 337, 350, 388, 404, 412, 438, 483, 488, 502, 554, 578, 597, 619, 661, 707, 724, 755, 766, 779, 807, 812, 853, 860, 881, 898, 938, 946, 956, 967, 969, 979, 1011, 1024, 1037, 1071, 1084, 1098, 1118, 1146, 1168, 1180, 1186, 1203, 1220, 1226, 1244, 1260, 1281, 1289, 1304, 1326, 1338, 1358, 1367, 1377, 1400, 1405, 1421, 1429, 1468, 1476, 1484, 1490, 1498, 1505, 1507, 1508, 1523, 1530, 1649, 1665, 1732, 1753, 2992, 3025, 3033, 3048, 3070, 3091, 3108, 3115, 3126, 3154, 3187, 3221, 3235, 3538, 3656, 3809
Zero-point energy: 791 kJ/mol
Entropy at 298.15 K (vibrations below 60 cm^-1 counted as 60): 606.8 J/(mol K)
Rotational constants (GHz): 0.480, 0.155, 0.130

**COC(=O)c1cc(C(=O)[C@]2(O)C[C@@H](C)CN2)cc2nn[nH]c12, C14H16N4O4**

38
C14H16N4O4
C -1.3051 3.2272 2.3267
C -0.0081 -2.4127 -0.4511
H 0.8435 -4.0041 -1.0909
N -0.2382 -2.2201 0.9716
H 2.7386 4.3159 -0.3378
H -2.0733 -0.3454 0.3448
H 0.2490 -2.9361 1.4953
H -0.8688 -0.7538 -1.6152
C 1.7270 -0.4327 -0.7052
H -3.7737 -2.6592 -0.6902
C -1.1861 -1.6665 -1.1135
H -1.6093 -2.3347 -1.8607
O 0.8117 3.9735 0.9743
O 2.1999 -2.6654 -1.2736
H -2.0813 -3.3003 1.0111
H -2.1134 2.6572 2.7688
O -0.0562 -3.7728 -0.8169
O -0.5522 2.2831 1.5525
H -0.6761 3.6665 3.0959
C 3.1776 1.3563 -1.3181
C -1.6919 -2.2845 1.1461
H -1.9750 -1.9266 2.1348
H -1.6914 4.0145 1.6857
N 4.0970 3.3009 -1.5261
C -2.1892 -1.3823 0.0207
C 0.5023 2.8021 0.9217
C 1.3843 -1.8772 -0.8313
C -3.6359 -1.6262 -0.3690
C 2.8532 0.0035 -1.3948
H -3.9359 -0.9751 -1.1895
C 1.2651 1.8120 0.1417
H 0.1102 0.0901 0.6191
C 2.3967 2.2383 -0.5679
N 3.0060 3.4284 -0.7283
C 0.9486 0.4687 0.0579
N 4.2130 2.0700 -1.8874
H 3.4444 -0.6936 -1.9704
H -4.3071 -1.4391 0.4693

Frequencies (harmonic, cm-1): 18, 36, 54, 64, 82, 87, 119, 137, 157, 160, 180, 194, 230, 246, 258, 287, 294, 312, 336, 346, 401, 408, 416, 438, 462, 481, 488, 518, 545, 582, 596, 620, 691, 709, 722, 741, 766, 776, 806, 811, 846, 876, 883, 900, 940, 944, 954, 966, 966, 1001, 1008, 1022, 1050, 1063, 1081, 1089, 1106, 1148, 1178, 1184, 1186, 1201, 1215, 1232, 1239, 1256, 1277, 1287, 1303, 1327, 1330, 1355, 1364, 1390, 1399, 1418, 1422, 1431, 1458, 1462, 1484, 1491, 1497, 1506, 1508, 1508, 1522, 1524, 1651, 1663, 1724, 1754, 2998, 3033, 3039, 3069, 3073, 3096, 3109, 3112, 3126, 3154, 3186, 3219, 3246, 3533, 3655, 3687
Zero-point energy: 793 kJ/mol
Entropy at 298.15 K (vibrations below 60 cm^-1 counted as 60): 599.8 J/(mol K)
Rotational constants (GHz): 0.395, 0.214, 0.149